## Computed deprotonation enthalpies (gas phase, 298.15 K, from a machine-learned potential, ±1.9 kJ/mol)

### O=[N+]([O-])CC(O)CS

ion formed: atom, deprotonation enthalpy (kJ/mol)
- O=[N+]([O-])CC(O)C[S-]: S, 1398
- O=[N+]([O-])[CH-]C(O)CS: C, 1427

### O=[N+]([O-])NCC(O)CF

- O=[N+]([O-])[N-]CC(O)CF: N, 1389
- O=[N+]([O-])NCC([O-])CF: O, 1446

### OC(CBr)CBr

- [O-]C(CBr)CBr: O, 1490

### OC(CCl)CC1CC1

- [O-]C(CCl)CC1CC1: O, 1522

### OC(CF)CC(F)(F)F

- [O-]C(CF)CC(F)(F)F: O, 1504

### OC(CF)CC1CC1

- [O-]C(CF)CC1CC1: O, 1537

### OC(CF)CF

- [O-]C(CF)CF: O, 1520

### OC(CF)CS

- OC(CF)C[S-]: S, 1422